Isomers (computed, isolated molecules, 298.15 K, ±0.014 eV):

**C11H11ClO**

isomer: enthalpy above the lowest of these (eV)
O=C[C@H](/C=C/c1ccccc1)CCl: 0.000
O=C[C@H](/C=C\c1ccccc1)CCl: 0.066

**C8H14O**

CC(=O)[C@H]1CCC[C@@H]1C: 0.000
C[C@H]1CCCC[C@@H]1C=O: 0.072
C=C[C@H]1CCCC[C@@H]1O: 0.485